**Calculated reaction enthalpies from bond strengths (isolated molecules, 298.15 K, bond dissociation enthalpies in kJ/mol, from a machine-learned potential, ±2 kJ/mol)**

CCc1nc2ccc(O)cc2[nH]1 + hydrogen peroxide (OO) → methanol (CO) + OCc1nc2ccc(O)cc2[nH]1; broken C-C in CCc1nc2ccc(O)cc2[nH]1 323.3, O-O in hydrogen peroxide (OO) 209.5; formed C-O in methanol (CO) 384.1, C-O in OCc1nc2ccc(O)cc2[nH]1 341.1; ΔH 532.8 - 725.2 = -192.4 kJ/mol